**Vibrations, computed (gas phase, harmonic)**

**CS[C@@H]1C[C@H](C2CC2)OC1=O, C8H12O2S**

Frequencies (harmonic, cm-1): 47, 65, 88, 100, 166, 177, 184, 244, 259, 322, 398, 426, 488, 582, 646, 710, 738, 781, 794, 840, 860, 914, 937, 961, 972, 986, 999, 1024, 1055, 1071, 1080, 1111, 1134, 1170, 1199, 1203, 1223, 1231, 1241, 1300, 1318, 1351, 1356, 1366, 1462, 1471, 1477, 1495, 1500, 1523, 1841, 3022, 3035, 3050, 3056, 3137, 3139, 3146, 3153, 3168, 3169, 3235, 3248
Zero-point energy: 119.3 kcal/mol
Entropy at 298.15 K (vibrations below 60 cm^-1 counted as 60): 444.1 J/(mol K)
Rotational constants (GHz): 2.423, 0.501, 0.434

**C[C@@](Cl)(O[C@@]1(S)N[C@H](F)[C@@]2(S(N)(=O)=O)CCNC[C@H]2S1)[N+](=O)[O-], C9H16ClFN4O5S3**

Frequencies (harmonic, cm-1): 37, 51, 62, 70, 80, 99, 114, 150, 164, 172, 178, 183, 209, 220, 234, 239, 252, 266, 270, 280, 283, 294, 318, 324, 335, 352, 362, 368, 397, 410, 431, 436, 460, 489, 525, 535, 550, 576, 585, 587, 615, 661, 670, 678, 726, 768, 794, 810, 821, 845, 853, 870, 893, 905, 923, 956, 972, 978, 1022, 1025, 1041, 1088, 1100, 1109, 1116, 1134, 1150, 1155, 1174, 1186, 1197, 1218, 1218, 1252, 1260, 1290, 1329, 1353, 1363, 1369, 1376, 1378, 1380, 1401, 1408, 1420, 1476, 1484, 1491, 1502, 1514, 1525, 1528, 1579, 1632, 2683, 3031, 3037, 3043, 3053, 3082, 3103, 3108, 3119, 3130, 3174, 3186, 3527, 3544, 3561, 3646
Zero-point energy: 180.1 kcal/mol
Entropy at 298.15 K (vibrations below 60 cm^-1 counted as 60): 656.2 J/(mol K)
Rotational constants (GHz): 0.388, 0.141, 0.136

**CCCOC(=O)CS(C)(=O)=O, C6H12O4S**

Frequencies (harmonic, cm-1): 39, 47, 72, 96, 122, 164, 194, 235, 246, 266, 285, 342, 362, 414, 460, 488, 504, 630, 708, 740, 774, 829, 868, 891, 920, 953, 982, 992, 999, 1082, 1127, 1129, 1191, 1194, 1244, 1300, 1312, 1339, 1357, 1384, 1387, 1418, 1430, 1447, 1459, 1467, 1490, 1497, 1510, 1518, 1782, 3041, 3045, 3064, 3081, 3094, 3095, 3117, 3136, 3145, 3168, 3171, 3184
Zero-point energy: 117.3 kcal/mol
Entropy at 298.15 K (vibrations below 60 cm^-1 counted as 60): 466.0 J/(mol K)
Rotational constants (GHz): 1.704, 0.605, 0.542

**Nc1ccc(C(=O)CC(=O)O)cc1, C9H9NO3**

Frequencies (harmonic, cm-1): 21, 59, 82, 111, 116, 258, 268, 298, 360, 396, 411, 416, 456, 472, 482, 527, 613, 645, 646, 663, 739, 822, 829, 847, 860, 884, 887, 953, 981, 997, 1018, 1032, 1084, 1150, 1197, 1229, 1246, 1285, 1332, 1338, 1368, 1383, 1430, 1472, 1486, 1562, 1621, 1650, 1670, 1703, 1833, 3064, 3106, 3180, 3182, 3206, 3211, 3406, 3592, 3703
Zero-point energy: 107.0 kcal/mol
Entropy at 298.15 K (vibrations below 60 cm^-1 counted as 60): 448.7 J/(mol K)
Rotational constants (GHz): 2.602, 0.348, 0.308